## Calculated enthalpies of homolysis (gas phase, 298.15 K, ±0.02 eV)

### FC(F)(F)C1CCCCC1Cc1ccccc1

bond: radicals formed, enthalpy of homolysis (eV)
C-F: [F] + F[C](F)C1CCCCC1Cc1ccccc1, 5.451
C-C: F[C](F)F + [CH]1CCCCC1Cc1ccccc1, 4.285
C-C: FC(F)(F)C1[CH]CCCC1 + [CH2]c1ccccc1, 3.282
C-C: [CH2]C1CCCCC1C(F)(F)F + [c]1ccccc1, 4.474
C-H: FC(F)(F)[C]1CCCCC1Cc1ccccc1 + [H], 4.258
C-H: FC(F)(F)C1[CH]CCCC1Cc1ccccc1 + [H], 4.324
C-H: FC(F)(F)C1C[CH]CCC1Cc1ccccc1 + [H], 4.301
C-H: FC(F)(F)C1CC[CH]CC1Cc1ccccc1 + [H], 4.302
C-H: FC(F)(F)C1CCC[CH]C1Cc1ccccc1 + [H], 4.314
C-H: FC(F)(F)C1CCCC[C]1Cc1ccccc1 + [H], 4.192
C-H: FC(F)(F)C1CCCCC1[CH]c1ccccc1 + [H], 3.820
C-H: FC(F)(F)C1CCCCC1Cc1[c]cccc1 + [H], 4.880
C-H: FC(F)(F)C1CCCCC1Cc1c[c]ccc1 + [H], 4.878
C-H: FC(F)(F)C1CCCCC1Cc1cc[c]cc1 + [H], 4.897

### CN(CO)[N+](=O)[O-]

C-N: [CH3] + O=[N+]([O-])[N]CO, 3.847
C-N: C[N][N+](=O)[O-] + [CH2]O, 3.777
C-O: [CH2]N(C)[N+](=O)[O-] + [OH], 3.982
C-H: [CH2]N(CO)[N+](=O)[O-] + [H], 4.093
C-H: CN([CH]O)[N+](=O)[O-] + [H], 4.091
O-H: CN(C[O])[N+](=O)[O-] + [H], 4.689
N-N: C[N]CO + O=[N+][O-], 2.117

### Cc1cccc(C=CCF)c1

C-C: [CH3] + FCC=Cc1c[c]ccc1, 4.480
C-C: Cc1c[c]ccc1 + [CH]=CCF, 5.072
C-C: [CH]=Cc1cccc(C)c1 + [CH2]F, 4.434
C-F: [CH2]C=Cc1cccc(C)c1 + [F], 4.025
C-H: [CH2]c1cccc(C=CCF)c1 + [H], 3.971
C-H: Cc1[c]ccc(C=CCF)c1 + [H], 4.893
C-H: Cc1c[c]cc(C=CCF)c1 + [H], 4.881
C-H: Cc1cc[c]c(C=CCF)c1 + [H], 4.881
C-H: Cc1cccc([C]=CCF)c1 + [H], 4.521
C-H: Cc1cccc(C=[C]CF)c1 + [H], 4.768
C-H: Cc1cccc(C=C[CH]F)c1 + [H], 3.463
C-H: Cc1[c]c(C=CCF)ccc1 + [H], 4.861